Calculated forces (±9 meV/Å), one bond to hydrogen stretched or pressed. Atoms in the order of the SMILES, hydrogens last

| molecule | bond | relaxed length (Å) | length (Å) | force on H, away from its neighbour (meV/Å) | energy above the relaxed shape (meV) |
| --- | --- | --- | --- | --- | --- |
| COc1ccc(-c2ccc(Br)o2)cc1 | C1–H16 | 1.090 | 1.309 | -3839 | 513 |
| C=CC[C@@H]1NC(=O)[C@@H]1c1cccs1 | C3–H18 | 1.091 | 1.004 | 3671 | 147 |
| C[S@@](=O)NC(=O)NF | C1–H11 | 1.087 | 1.304 | -4074 | 540 |
| C#CCC(=O)CS(C)(=O)=O | C3–H13 | 1.088 | 1.414 | -4539 | 1003 |
| C=C[C@@H](CCl)C[C@H](S)C=C | C10–H23 | 1.081 | 1.406 | -4743 | 1036 |
| COCC/N=C(/C[Si](C)(C)C)OC | C10–H27 | 1.091 | 1.003 | 3719 | 149 |
| C[S@@](=O)[C@@H]1C[C@@H]1F | C1–H8 | 1.088 | 1.000 | 3788 | 151 |
| C=C([SiH3])C1CC1 | C5–H14 | 1.079 | 1.187 | -2797 | 168 |